Geometry (computed, isolated molecules, Å, at the energy minimum):

21
C7H3F3N6O2
H -3.74 -1.23 1.45
N -0.67 -0.21 1.40
N -2.37 -1.90 0.04
F 2.57 -1.60 1.41
C 2.03 -1.71 0.21
H -0.31 4.60 -0.88
H -0.78 -2.31 -1.21
N -1.06 2.71 -1.49
C -1.12 -1.76 -0.35
C -0.27 -0.90 0.35
O 2.71 0.93 0.05
C 0.56 1.63 -0.59
N -0.53 1.44 -1.26
C -0.24 3.53 -0.93
N 1.07 -0.68 -0.06
C 1.56 0.63 -0.14
O 0.81 2.93 -0.34
F 1.42 -2.89 0.14
F 3.00 -1.69 -0.69
C -2.72 -1.16 1.10
N -1.94 -0.33 1.79

Structure: O=C(c1nnco1)N(c1cncnn1)C(F)(F)F

20
C5H5N7O2S
H -1.59 2.61 0.51
C 0.45 3.01 -0.05
N -0.03 -2.06 2.48
N -1.72 -2.47 1.32
H 0.49 4.02 0.34
C -0.70 -2.00 0.57
N 1.52 1.20 -1.17
S 0.29 -1.08 -1.73
C -0.69 2.24 0.04
C 1.55 2.44 -0.68
O -0.33 -0.96 -3.00
N -0.75 1.00 -0.44
H -1.77 -1.73 -1.13
N -1.26 -2.50 2.55
H 0.56 -1.99 3.29
C 0.37 0.56 -1.01
O 1.55 -1.71 -1.55
H 2.48 2.98 -0.80
N -0.82 -1.85 -0.80
N 0.39 -1.72 1.27

Structure: O=S(=O)(Nc1nn[nH]n1)c1ncccn1